# Computed proton affinities (isolated molecules, 298.15 K, ±0.5 kcal/mol)

## CC(=O)Oc1cccc(N)n1

ion formed	atom	proton affinity (kcal/mol)
CC(=O)Oc1cccc(N)[nH+]1	N	227.9
CC(=O)Oc1cccc([NH3+])n1	N	207.8

## CC(C)c1cc(C#N)on1

ion formed	atom	proton affinity (kcal/mol)
CC(C)c1cc(C#N)o[nH+]1	N	198.1
CC(C)c1cc(C#[NH+])on1	N	182.5

## CC(=O)NCC(C)(C)C(C)C

ion formed	atom	proton affinity (kcal/mol)
CC(=[OH+])NCC(C)(C)C(C)C	O	217.6

## N#CC1CCC(S)C1

ion formed	atom	proton affinity (kcal/mol)
[NH+]#CC1CCC(S)C1	N	194.0
N#CC1CCC([SH2+])C1	S	192.6

## C[Si](C)(C)c1nnc[nH]1

ion formed	atom	proton affinity (kcal/mol)
C[Si](C)(C)c1[nH]cn[nH+]1	N	231.0
C[Si](C)(C)c1n[nH+]c[nH]1	N	227.8

## O=C(NCCl)NCCc1ccccc1

ion formed	atom	proton affinity (kcal/mol)
[OH+]=C(NCCl)NCCc1ccccc1	O	220.1